## Reaction enthalpies from bond strengths (computed, gas phase, 298.15 K, bond dissociation enthalpies in kcal/mol, ±0.4 kcal/mol)

OCN=CCBr + C (methane) → CCN=CCBr + O (water)
Broken: C-O in OCN=CCBr 83.8, C-H in C (methane) 104.7
Formed: C-C in CCN=CCBr 77.8, O-H in O (water) 118.6
ΔH = 188.5 - 196.4 = -7.9 kcal/mol